## Bond lengths and angles, computed (isolated molecules, atoms numbered as in the SMILES, hydrogens last)

### O=C[C@H]1CCCC[C@H](C[C@H](O)B(O)O)N1

| bond | length (Å) |
| --- | --- |
| O1=C2 | 1.206 |
| C2-C3 | 1.520 |
| C3-C4 | 1.529 |
| C4-C5 | 1.529 |
| C5-C6 | 1.529 |
| C6-C7 | 1.529 |
| C7-C8 | 1.531 |
| C8-C9 | 1.531 |
| C9-C10 | 1.528 |
| C10-O11 | 1.439 |
| C10-B12 | 1.589 |
| B12-O13 | 1.368 |
| B12-O14 | 1.358 |
| C8-N15 | 1.469 |
| N15-C3 | 1.450 |
| C2-H16 | 1.108 |
| C3-H17 | 1.099 |
| C4-H18 | 1.091 |
| C4-H19 | 1.092 |
| C5-H20 | 1.094 |
| C5-H21 | 1.091 |
| C6-H22 | 1.092 |
| C6-H23 | 1.092 |
| C7-H24 | 1.089 |
| C7-H25 | 1.091 |
| C8-H26 | 1.099 |
| C9-H27 | 1.094 |
| C9-H28 | 1.094 |
| C10-H29 | 1.098 |
| O11-H30 | 0.959 |
| O13-H31 | 0.959 |
| O14-H32 | 0.962 |
| N15-H33 | 1.015 |

| angle | value (degrees) |
| --- | --- |
| O1-C2-C3 | 124.2 |
| C2-C3-C4 | 109.1 |
| C2-C3-N15 | 113.1 |
| C4-C3-N15 | 116.2 |
| C3-C4-C5 | 113.7 |
| C4-C5-C6 | 114.1 |
| C5-C6-C7 | 114.8 |
| C6-C7-C8 | 115.1 |
| C7-C8-C9 | 112.8 |
| C7-C8-N15 | 111.0 |
| C9-C8-N15 | 106.2 |
| C8-C9-C10 | 116.2 |
| C9-C10-O11 | 113.0 |
| C9-C10-B12 | 115.8 |

### O=C[C@H]1CCCC[C@@H](C[C@H](O)B(O)O)N1

| bond | length (Å) |
| --- | --- |
| O1=C2 | 1.206 |
| C2-C3 | 1.517 |
| C3-C4 | 1.521 |
| C4-C5 | 1.526 |
| C5-C6 | 1.530 |
| C6-C7 | 1.529 |
| C7-C8 | 1.536 |
| C8-C9 | 1.528 |
| C9-C10 | 1.522 |
| C10-O11 | 1.448 |
| C10-B12 | 1.586 |
| B12-O13 | 1.360 |
| B12-O14 | 1.358 |
| C8-N15 | 1.463 |
| N15-C3 | 1.456 |
| C2-H16 | 1.104 |
| C3-H17 | 1.098 |
| C4-H18 | 1.091 |
| C4-H19 | 1.093 |
| C5-H20 | 1.094 |
| C5-H21 | 1.091 |
| C6-H22 | 1.093 |
| C6-H23 | 1.091 |
| C7-H24 | 1.095 |
| C7-H25 | 1.092 |
| C8-H26 | 1.093 |
| C9-H27 | 1.095 |
| C9-H28 | 1.093 |
| C10-H29 | 1.094 |
| O11-H30 | 0.960 |
| O13-H31 | 0.960 |
| O14-H32 | 0.963 |
| N15-H33 | 1.013 |

| angle | value (degrees) |
| --- | --- |
| O1-C2-C3 | 124.7 |
| C2-C3-C4 | 111.9 |
| C2-C3-N15 | 107.0 |
| C4-C3-N15 | 117.8 |
| C3-C4-C5 | 114.2 |
| C4-C5-C6 | 113.1 |
| C5-C6-C7 | 115.5 |
| C6-C7-C8 | 115.8 |
| C7-C8-C9 | 111.0 |
| C7-C8-N15 | 115.4 |
| C9-C8-N15 | 108.4 |
| C8-C9-C10 | 114.6 |
| C9-C10-O11 | 111.6 |
| C9-C10-B12 | 113.9 |

### c1ncc(OC[C@H]2OCC[C@H]3NCC[C@H]32)[nH]1

| bond | length (Å) |
| --- | --- |
| C1:N2 | 1.311 |
| N2:C3 | 1.380 |
| C3:C4 | 1.365 |
| C4-O5 | 1.353 |
| O5-C6 | 1.428 |
| C6-C7 | 1.512 |
| C7-O8 | 1.423 |
| O8-C9 | 1.424 |
| C9-C10 | 1.515 |
| C10-C11 | 1.525 |
| C11-N12 | 1.462 |
| N12-C13 | 1.477 |
| C13-C14 | 1.549 |
| C14-C15 | 1.536 |
| C4:N16 | 1.371 |
| N16:C1 | 1.362 |
| C15-C7 | 1.524 |
| C15-C11 | 1.538 |
| C1-H17 | 1.076 |
| C3-H18 | 1.075 |
| C6-H19 | 1.091 |
| C6-H20 | 1.091 |
| C7-H21 | 1.098 |
| C9-H22 | 1.088 |
| C9-H23 | 1.097 |
| C10-H24 | 1.092 |
| C10-H25 | 1.090 |
| C11-H26 | 1.092 |
| N12-H27 | 1.012 |
| C13-H28 | 1.089 |
| C13-H29 | 1.088 |
| C14-H30 | 1.090 |
| C14-H31 | 1.088 |
| C15-H32 | 1.094 |
| N16-H33 | 1.009 |

| angle | value (degrees) |
| --- | --- |
| N2-C1-N16 | 112.1 |
| C1-N2-C3 | 105.5 |
| N2-C3-C4 | 109.6 |
| C3-C4-O5 | 131.1 |
| C3-C4-N16 | 106.5 |
| O5-C4-N16 | 122.3 |
| C4-O5-C6 | 115.6 |
| O5-C6-C7 | 112.0 |
| C6-C7-O8 | 108.7 |
| C6-C7-C15 | 111.9 |
| O8-C7-C15 | 111.1 |
| C7-O8-C9 | 111.1 |
| O8-C9-C10 | 110.5 |
| C9-C10-C11 | 110.9 |